Proton affinities, computed (gas phase, 298.15 K, ±1.8 kJ/mol)

ON=CC1(S)CC1:

| ion formed | atom | proton affinity (kJ/mol) |
| --- | --- | --- |
| O[NH+]=CC1(S)CC1 | N | 849.3 |
| ON=CC1([SH2+])CC1 | S | 808.0 |
| [OH2+]N=CC1(S)CC1 | O | 792.1 |

CC(=O)OC1C=C1:

| ion formed | atom | proton affinity (kJ/mol) |
| --- | --- | --- |
| CC(=[OH+])OC1C=C1 | O | 851.0 |

OCC1CCCC(F)O1:

| ion formed | atom | proton affinity (kJ/mol) |
| --- | --- | --- |
| OCC1CCCC(F)[OH+]1 | O | 826.8 |
| [OH2+]CC1CCCC(F)O1 | O | 812.4 |

C=CSC(C=C)B(O)O:

| ion formed | atom | proton affinity (kJ/mol) |
| --- | --- | --- |
| C=C[SH+]C(C=C)B(O)O | S | 854.7 |
| C=CSC(C=C)B(O)[OH2+] | O | 785.3 |

COCN=CC[N+](=O)[O-]:

| ion formed | atom | proton affinity (kJ/mol) |
| --- | --- | --- |
| COC[NH+]=CC[N+](=O)[O-] | N | 895.6 |
| C[OH+]CN=CC[N+](=O)[O-] | O | 808.5 |

C#CCC(N)=O:

| ion formed | atom | proton affinity (kJ/mol) |
| --- | --- | --- |
| C#CCC(N)=[OH+] | O | 863.4 |

CP(C)C[N+](=O)[O-]:

| ion formed | atom | proton affinity (kJ/mol) |
| --- | --- | --- |
| C[PH+](C)C[N+](=O)[O-] | P | 883.8 |